Bonds broken and formed, calculated (isolated molecules, 298.15 K, bond dissociation enthalpies in kcal/mol, ±0.5 kcal/mol)

COCC1C=C(C#N)C1 + N (ammonia) -> CON + CC1C=C(C#N)C1: ΔH 36.2 kcal/mol
  broken: O-C in COCC1C=C(C#N)C1 85.5, N-H in N (ammonia) 107.2
  formed: O-N in CON 55.3, C-H in CC1C=C(C#N)C1 101.2